Calculated isomers (isolated molecules, 298.15 K)

**C10H11ClS (±0.9 kJ/mol)**

{"isomer": "CSc1cccc(/C=C\\CCl)c1", "relative_enthalpy_kj_per_mol": 2}
{"isomer": "CSc1cccc(/C=C/CCl)c1", "relative_enthalpy_kj_per_mol": 0}

**C8H8N2O (±2 kJ/mol)**

{"isomer": "C=Cc1ccnc([C@H]2CO2)n1", "relative_enthalpy_kj_per_mol": 118}
{"isomer": "C=Cc1ncc(C(C)=O)cn1", "relative_enthalpy_kj_per_mol": 1}
{"isomer": "N#C[C@@H]1C=C[C@H](C(N)=O)C=C1", "relative_enthalpy_kj_per_mol": 0}

**C14H17ClO (±1.1 kJ/mol)**

{"isomer": "CC(=O)[C@@H]1CC[C@H](c2ccc(Cl)cc2)CC1", "relative_enthalpy_kj_per_mol": 1}
{"isomer": "CC(=O)[C@@H]1CC[C@@H](c2ccc(Cl)cc2)CC1", "relative_enthalpy_kj_per_mol": 0}

**C6H12S2 (±0.8 kJ/mol)**

{"isomer": "S[C@@H]1CC[C@H](S)CC1", "relative_enthalpy_kj_per_mol": 4}
{"isomer": "S[C@@H]1CC[C@@H](S)CC1", "relative_enthalpy_kj_per_mol": 0}